**Computed acidities of FC(F)(F)CN=CCS (isolated molecules, 298.15 K, machine-learned potential, ±0.5 kcal/mol)**

ion formed: atom; deprotonation enthalpy (kcal/mol)
- FC(F)(F)CN=CC[S-]: S; 341.4